# Computed proton affinities of CN=NCS(C)=O (isolated molecules, 298.15 K, ±1.8 kJ/mol)

| ion formed | atom | proton affinity (kJ/mol) |
| --- | --- | --- |
| CN=NCS(C)=[OH+] | O | 902.7 |